Torsional profiles, computed (isolated molecules, the rest relaxed at each angle, atoms numbered as in the SMILES, hydrogens last, ±0.4 kJ/mol)

**C/C(CC#N)=N/O**

C1-C2-C3-C4 angle (degrees): torsional energy (kJ/mol)
0: 0.0
60: 3.4
120: 7.7
180: 23.8
240: 7.7
300: 3.4

**CC(C)CC#N**

C1-C2-C4-C5 angle (degrees): torsional energy (kJ/mol)
0: 18.6
60: 0.0
120: 15.6
180: 0.4
240: 15.6
300: 0.0